# Geometry (computed, gas phase, Å, at the energy minimum)

## CN(/C=C/c1ccco1)CC(F)(F)F, C9H10F3NO

Rotational constants (GHz): 1.584, 0.295, 0.270

24
C9H10F3NO
C -0.0032 -3.2853 2.8622
C 0.7646 -2.1030 2.6139
H 1.0267 2.5179 0.7572
H 1.3092 0.3301 1.2884
C -0.3852 0.3473 0.0109
H -1.8495 1.3330 -1.8577
N -0.2062 1.5628 -0.6156
H 1.8998 1.8032 -0.6111
C -0.8534 1.7737 -1.8765
H 0.9425 3.2759 -0.8384
F -0.8169 1.4015 -4.1936
C 0.1108 -1.4143 1.6358
C 0.4061 -0.1692 0.9700
O -1.0127 -2.0942 1.2651
H 1.6798 -1.8013 3.0918
C 0.9850 2.3247 -0.3144
H -1.8997 -3.8747 1.8407
H -0.9547 2.8405 -2.0736
H 0.2059 -4.0686 3.5684
C -0.1298 1.1713 -3.0683
H -1.2676 -0.1946 -0.3028
F 0.0206 -0.1480 -2.9462
F 1.0902 1.6991 -3.2278
C -1.0622 -3.2279 2.0216

## CN(/C=C\c1ccco1)CC(F)(F)F, C9H10F3NO

Rotational constants (GHz): 1.571, 0.344, 0.325

24
C9H10F3NO
C -1.4369 0.6598 0.1626
F 0.1763 -2.3554 1.9662
H 2.9682 -0.5323 -2.9509
H 2.1851 1.8820 -3.9575
C -1.1020 -1.9708 2.0663
C 0.7745 0.5914 1.2792
H 1.4062 -0.1959 0.8648
H 0.9628 1.5049 0.7199
O 0.5835 1.6830 -2.6638
F -1.7226 -2.3614 0.9521
H 0.9929 -1.1911 -1.1651
C -1.2194 -0.4734 2.2811
C -1.0840 0.9775 -1.0992
C 0.1853 0.7406 -1.7541
F -1.6449 -2.6385 3.0908
H -0.7339 -0.2482 3.2312
C 1.7456 1.2431 -3.2149
H -1.8602 1.4050 -1.7187
H -2.4864 0.7314 0.4261
C 2.1000 0.0457 -2.6897
H -2.2834 -0.2515 2.3711
N -0.6394 0.2943 1.2249
C 1.0805 -0.2884 -1.7436
H 1.0524 0.7481 2.3214

## CN(/C=C/c1ccco1)CC1CC1, C11H15NO

Rotational constants (GHz): 2.001, 0.317, 0.299

28
C11H15NO
C 2.7960 2.8488 -0.1180
H 2.0919 0.7643 0.0810
C 1.7581 1.7652 -0.1609
H 2.9379 1.7499 -2.0475
C 2.2806 2.3531 -1.4406
C -1.1854 -1.1881 -0.1412
C -0.7572 -0.0357 0.4145
C -1.7367 -3.6619 0.2481
H -0.1843 0.6452 -2.2025
H 2.4737 3.8278 0.2073
C -1.2698 -3.6454 2.4242
C -1.6872 -4.4653 1.4317
H -0.4818 -0.0236 1.4620
H 3.8005 2.5828 0.1710
H -1.4437 -1.2487 -1.1881
H 1.6229 3.0072 -1.9949
C -1.3431 -2.4078 0.6121
H -1.0854 -3.7860 3.4725
H -1.9297 -5.5083 1.5288
C 0.3590 2.0890 0.2973
H 0.1041 3.1058 -0.0134
C -0.9118 1.2313 -1.6289
H -1.9082 0.8419 -1.8344
O -1.0552 -2.3859 1.9464
H -2.0231 -3.9687 -0.7423
N -0.6635 1.1878 -0.2072
H 0.3100 2.0602 1.3873
H -0.8687 2.2650 -1.9644